Enthalpies of homolysis of CNc1nnsn1, computed (gas phase, 298.15 K, ±0.019 eV):

| bond | radicals formed | enthalpy of homolysis (eV) |
| --- | --- | --- |
| C-N | C[NH] + [c]1nnsn1 | 4.836 |
| N-H | C[N]c1nnsn1 + [H] | 4.157 |
| C-H | [CH2]Nc1nnsn1 + [H] | 4.025 |
| C-N | [CH3] + [NH]c1nnsn1 | 3.520 |